Calculated enthalpies of isomers (isolated molecules, 298.15 K, ±0.2 kcal/mol)

C7H11ClO:

isomer	ΔH relative to the lowest isomer listed (kcal/mol)
CC(=O)CC/C=C/CCl	0.0
CC(=O)CC/C=C\CCl	0.8

C8H16NO3P:

isomer	ΔH relative to the lowest isomer listed (kcal/mol)
COC(=O)C/N=C(\CP(C)C)OC	0.0
COC(=O)C/N=C(/CP(C)C)OC	3.3